Calculated geometry and vibrations (gas phase, Å, at the energy minimum):

C#Cc1c(N(N[C@@H](/C=N\O)CO)[Si](C)(C)C)ccc2ccccc12, C18H23N3O2Si

47
C#Cc1c(N(N[C@@H](/C=N\O)CO)[Si](C)(C)C)ccc2ccccc12 C18H23N3O2Si
C -1.9779 -0.4026 -2.5540
C -1.7093 -0.4690 -1.3775
C -1.3967 -0.5695 0.0121
C -0.0828 -0.4540 0.4464
N 0.9910 -0.1439 -0.4250
N 0.8787 1.0299 -1.2330
C 0.7914 2.2255 -0.4008
C 2.0740 2.3824 0.3571
N 2.2527 3.0670 1.4180
O 1.0585 3.6907 1.8255
C 0.5608 3.4255 -1.2999
O -0.6786 3.2143 -1.9646
Si 2.1048 -1.3079 -1.0948
C 2.0932 -2.7889 0.0362
C 1.5702 -1.8128 -2.8089
C 3.8044 -0.5516 -1.1827
C 0.2137 -0.6390 1.8183
C -0.7706 -0.9228 2.7241
C -2.1238 -1.0172 2.3165
C -3.1595 -1.2889 3.2425
C -4.4634 -1.3788 2.8291
C -4.7839 -1.1999 1.4667
C -3.8007 -0.9331 0.5475
C -2.4466 -0.8323 0.9489
H -2.2071 -0.3367 -3.5889
H 0.0422 0.9769 -1.8066
H -0.0402 2.1736 0.3111
H 2.9584 1.8797 -0.0117
H 1.3242 4.1176 2.6423
H 0.5346 4.3261 -0.6849
H 1.3806 3.4991 -2.0197
H -0.8440 3.9586 -2.5442
H 2.7285 -3.5720 -0.3820
H 2.4707 -2.5487 1.0302
H 1.0889 -3.1997 0.1483
H 2.2891 -2.5026 -3.2553
H 1.4942 -0.9393 -3.4579
H 0.5953 -2.3011 -2.7867
H 4.1757 -0.2875 -0.1915
H 4.5108 -1.2540 -1.6293
H 3.7938 0.3479 -1.7988
H 1.2429 -0.5267 2.1299
H -0.5292 -1.0559 3.7707
H -2.9008 -1.4247 4.2845
H -5.2477 -1.5872 3.5428
H -5.8135 -1.2725 1.1456
H -4.0468 -0.7941 -0.4957

Harmonic vibrations (cm^-1): 21, 29, 32, 34, 51, 63, 79, 94, 118, 128, 136, 151, 158, 174, 176, 178, 182, 190, 196, 198, 215, 228, 230, 250, 290, 306, 334, 367, 392, 408, 411, 431, 446, 464, 478, 528, 535, 546, 572, 577, 609, 610, 628, 658, 663, 677, 694, 695, 700, 709, 720, 759, 765, 773, 797, 820, 846, 861, 864, 869, 877, 882, 883, 898, 912, 965, 972, 984, 999, 1019, 1048, 1068, 1086, 1096, 1100, 1161, 1165, 1172, 1188, 1193, 1232, 1244, 1262, 1275, 1282, 1286, 1293, 1296, 1302, 1332, 1361, 1362, 1401, 1408, 1409, 1454, 1454, 1458, 1460, 1462, 1467, 1469, 1479, 1494, 1502, 1518, 1545, 1608, 1632, 1666, 1712, 2153, 3012, 3024, 3025, 3026, 3028, 3083, 3106, 3107, 3109, 3114, 3118, 3118, 3175, 3177, 3186, 3196, 3199, 3199, 3208, 3458, 3480, 3848, 3862
Zero-point energy: 992.4 kJ/mol
Entropy at 298.15 K (vibrations below 60 cm^-1 counted as 60): 720.0 J/(mol K)
Rotational constants (GHz): 0.279, 0.173, 0.153

C#Cc1c(N)c(F)nc2cnnnc12, C8H4FN5

18
C#Cc1c(N)c(F)nc2cnnnc12 C8H4FN5
C 1.1209 -0.9086 3.0502
C 0.7201 -0.5719 1.9623
C 0.1754 -0.1131 0.7335
C -0.8601 0.8067 0.7409
N -1.3728 1.3555 1.8714
C -1.3682 1.2133 -0.5348
F -2.3753 2.0857 -0.4811
N -0.9730 0.8322 -1.6916
C 0.0545 -0.0689 -1.6949
C 0.5845 -0.5694 -2.8886
N 1.5675 -1.4443 -2.9095
N 2.0938 -1.8820 -1.7384
N 1.6613 -1.4655 -0.5928
C 0.6452 -0.5608 -0.5317
H 1.5080 -1.2312 3.9854
H -1.1227 0.9322 2.7480
H -2.2512 1.8356 1.8154
H 0.1920 -0.2453 -3.8437

Harmonic vibrations (cm^-1): 95, 108, 115, 132, 240, 276, 318, 331, 333, 391, 417, 437, 458, 474, 495, 504, 595, 630, 644, 665, 676, 685, 729, 757, 829, 881, 908, 964, 977, 1072, 1155, 1173, 1217, 1292, 1347, 1384, 1431, 1480, 1512, 1597, 1615, 1629, 1670, 2165, 3192, 3457, 3592, 3725
Zero-point energy: 303.7 kJ/mol
Entropy at 298.15 K (vibrations below 60 cm^-1 counted as 60): 428.8 J/(mol K)
Rotational constants (GHz): 1.038, 0.687, 0.413

C#Cc1c(N)ncc(CC(=O)c2nc[nH]n2)c1C=O, C12H9N5O2

28
C#Cc1c(N)ncc(CC(=O)c2nc[nH]n2)c1C=O C12H9N5O2
C -3.9968 -2.4997 1.1165
C -3.1818 -1.9044 0.4516
C -2.2980 -1.1854 -0.4074
C -2.7775 -0.7797 -1.6762
N -4.0334 -1.1232 -2.0915
N -2.0260 -0.0916 -2.5301
C -0.7803 0.2110 -2.1621
C -0.1904 -0.1369 -0.9546
C 1.2152 0.2899 -0.6680
C 1.3005 1.2984 0.4622
O 0.3388 1.8547 0.9345
C 2.6779 1.5901 0.9453
N 3.7925 1.0483 0.3722
C 4.7656 1.5587 1.0927
N 4.2545 2.3616 2.0441
N 2.9150 2.3985 1.9674
C -0.9860 -0.8557 -0.0522
C -0.4877 -1.3075 1.2733
O 0.6448 -1.1477 1.6710
H -4.6897 -3.0285 1.7235
H -4.7021 -1.3816 -1.3884
H -4.3763 -0.6032 -2.8791
H -0.2063 0.7769 -2.8868
H 1.8641 -0.5473 -0.4198
H 1.6462 0.7604 -1.5558
H 5.8196 1.3836 0.9683
H 4.7290 2.8883 2.7552
H -1.2315 -1.8282 1.8939

Harmonic vibrations (cm^-1): 15, 36, 44, 60, 102, 114, 133, 140, 160, 191, 212, 240, 299, 328, 352, 399, 404, 414, 424, 470, 480, 491, 539, 550, 561, 590, 611, 614, 619, 672, 687, 722, 745, 784, 811, 833, 869, 917, 942, 963, 966, 998, 1017, 1048, 1070, 1114, 1126, 1188, 1198, 1249, 1285, 1296, 1305, 1345, 1358, 1373, 1422, 1448, 1459, 1475, 1482, 1505, 1542, 1608, 1618, 1650, 1750, 1777, 2151, 2991, 3046, 3119, 3161, 3272, 3456, 3590, 3668, 3716
Zero-point energy: 528.6 kJ/mol
Entropy at 298.15 K (vibrations below 60 cm^-1 counted as 60): 548.4 J/(mol K)
Rotational constants (GHz): 1.009, 0.197, 0.178

C#Cc1c(N)nnn1C(C)=O, C6H6N4O

17
C#Cc1c(N)nnn1C(C)=O C6H6N4O
C -0.5607 2.4576 1.8796
C -0.3008 1.4253 1.3104
C 0.0184 0.1631 0.7771
C 0.3484 -0.9992 1.4373
N 0.5230 -1.2134 2.7823
N 0.5684 -1.9860 0.5228
N 0.3977 -1.5039 -0.6684
N 0.0652 -0.2045 -0.5511
C -0.1863 0.5853 -1.7074
C -0.0356 -0.1379 -3.0097
O -0.4917 1.7385 -1.5772
H -0.7911 3.3851 2.3418
H 0.0130 -0.5816 3.3765
H 0.4261 -2.1785 3.0495
H -0.7176 -0.9836 -3.0524
H -0.2489 0.5675 -3.8047
H 0.9725 -0.5337 -3.1064

Harmonic vibrations (cm^-1): 56, 97, 117, 128, 172, 185, 287, 324, 352, 365, 441, 445, 572, 576, 592, 608, 622, 656, 666, 678, 743, 803, 970, 1064, 1070, 1085, 1188, 1210, 1282, 1319, 1392, 1417, 1471, 1480, 1501, 1618, 1671, 1815, 2171, 3072, 3150, 3184, 3462, 3572, 3682
Zero-point energy: 319.0 kJ/mol
Entropy at 298.15 K (vibrations below 60 cm^-1 counted as 60): 421.6 J/(mol K)
Rotational constants (GHz): 1.675, 1.070, 0.656

C#Cc1c(/N=C/[C@@H]2CS[C@@H]3CCC[C@@H]23)cc(CCP(C)C)nc1C, C20H27N2PS

51
C#Cc1c(/N=C/[C@@H]2CS[C@@H]3CCC[C@@H]23)cc(CCP(C)C)nc1C C20H27N2PS
C -2.2222 1.9302 -2.4437
C -2.0479 1.4185 -1.3633
C -1.8706 0.8248 -0.0773
C -0.8920 -0.1514 0.1480
N -0.0685 -0.6196 -0.8848
C 0.7749 0.1874 -1.3887
C 1.6334 -0.1950 -2.5487
C 1.3491 0.7577 -3.7383
S 1.7718 -0.1405 -5.2885
C 2.2178 -1.6404 -4.3824
C 1.9083 -3.0329 -4.9002
C 1.9575 -3.8753 -3.5919
C 1.8240 -2.8702 -2.4084
C 1.4061 -1.5830 -3.1028
C -0.7858 -0.7058 1.4200
C -1.6257 -0.2531 2.4248
C -1.4820 -0.7313 3.8401
C -0.9821 0.3845 4.7637
P 0.7066 1.0104 4.3409
C 0.3079 2.3397 3.1322
C 0.9552 2.0745 5.8187
N -2.5765 0.6731 2.2146
C -2.7047 1.1945 0.9984
C -3.7802 2.2180 0.8003
H -2.3822 2.3779 -3.3935
H 0.8863 1.2061 -1.0020
H 2.6834 -0.0828 -2.2558
H 1.9280 1.6761 -3.6751
H 0.2902 1.0126 -3.7670
H 3.2807 -1.5869 -4.1267
H 0.9083 -3.0451 -5.3347
H 2.6100 -3.3876 -5.6520
H 2.8941 -4.4260 -3.5231
H 1.1549 -4.6101 -3.5787
H 2.7868 -2.7334 -1.9116
H 1.1048 -3.1921 -1.6599
H 0.3488 -1.6608 -3.3798
H -0.0386 -1.4615 1.6156
H -0.7905 -1.5739 3.8728
H -2.4559 -1.0759 4.1909
H -0.9187 -0.0019 5.7838
H -1.6975 1.2104 4.7651
H -0.5238 2.9581 3.4745
H 1.1901 2.9681 3.0062
H 0.0545 1.9134 2.1627
H 1.8484 2.6829 5.6806
H 0.1018 2.7339 5.9871
H 1.1033 1.4536 6.7014
H -4.4543 1.9195 -0.0022
H -3.3493 3.1779 0.5144
H -4.3381 2.3325 1.7243

Harmonic vibrations (cm^-1): 10, 16, 36, 39, 43, 57, 72, 78, 99, 105, 116, 119, 131, 155, 159, 177, 197, 208, 225, 236, 250, 261, 265, 289, 297, 314, 337, 374, 390, 427, 445, 452, 494, 497, 503, 532, 572, 590, 612, 617, 624, 654, 663, 683, 703, 714, 724, 732, 748, 757, 780, 807, 814, 837, 871, 880, 896, 897, 901, 920, 936, 960, 961, 967, 982, 993, 1005, 1014, 1023, 1031, 1038, 1060, 1072, 1106, 1124, 1137, 1148, 1164, 1166, 1168, 1202, 1211, 1223, 1249, 1255, 1268, 1270, 1274, 1301, 1306, 1312, 1314, 1325, 1328, 1332, 1336, 1350, 1366, 1376, 1391, 1421, 1431, 1442, 1450, 1456, 1466, 1468, 1476, 1483, 1486, 1489, 1493, 1499, 1499, 1504, 1520, 1590, 1630, 1716, 2157, 3009, 3013, 3021, 3023, 3026, 3027, 3032, 3044, 3046, 3046, 3059, 3063, 3069, 3081, 3099, 3104, 3108, 3108, 3110, 3120, 3121, 3126, 3127, 3129, 3159, 3202, 3456
Zero-point energy: 1122.4 kJ/mol
Entropy at 298.15 K (vibrations below 60 cm^-1 counted as 60): 721.4 J/(mol K)
Rotational constants (GHz): 0.348, 0.095, 0.086

C#Cc1c(/N=C/[C@@H]2CS[C@@H]3CCC[C@H]23)cc(CCP(C)C)nc1C, C20H27N2PS

51
C#Cc1c(/N=C/[C@@H]2CS[C@@H]3CCC[C@H]23)cc(CCP(C)C)nc1C C20H27N2PS
C 2.3188 1.4697 -1.4289
C 1.4755 0.6080 -1.3501
C 0.4914 -0.4241 -1.2855
C -0.3840 -0.5355 -0.1969
N -0.3087 0.3274 0.9050
C -0.5338 1.5649 0.7114
C -0.4020 2.5555 1.8192
C -1.6838 3.3451 2.0668
S -1.1943 4.6625 3.2124
C 0.5595 4.6759 2.6764
C 0.9428 5.9893 2.0004
C 0.3228 5.8585 0.6138
C 0.5761 4.3923 0.2354
C 0.6881 3.6054 1.5695
C -1.2976 -1.5857 -0.1843
C -1.3275 -2.4678 -1.2527
C -2.2536 -3.6491 -1.2662
C -1.4941 -4.9663 -1.0753
P -0.6234 -5.0978 0.5524
C -0.1688 -6.8758 0.4506
C 1.0213 -4.3849 0.1413
N -0.4963 -2.3642 -2.3038
C 0.3920 -1.3750 -2.3226
C 1.3072 -1.2984 -3.5063
H 3.0659 2.2211 -1.4972
H -0.8298 1.9364 -0.2740
H -0.1499 2.0023 2.7249
H -2.0754 3.7682 1.1402
H -2.4578 2.7389 2.5321
H 1.1702 4.4521 3.5484
H 0.6000 6.8633 2.5512
H 2.0326 6.0412 1.9240
H -0.7483 6.0519 0.6813
H 0.7425 6.5561 -0.1086
H 1.5115 4.2988 -0.3155
H -0.2063 4.0052 -0.4160
H 1.6644 3.1241 1.6348
H -1.9590 -1.7108 0.6609
H -2.9995 -3.5378 -0.4787
H -2.7716 -3.6705 -2.2260
H -2.2062 -5.7941 -1.1100
H -0.7829 -5.1059 -1.8931
H -1.0603 -7.4914 0.5638
H 0.3116 -7.1164 -0.4997
H 0.5152 -7.1210 1.2624
H 1.4070 -4.7836 -0.7988
H 1.7159 -4.6329 0.9442
H 0.9643 -3.3000 0.0700
H 1.2024 -0.3402 -4.0150
H 2.3483 -1.3813 -3.1939
H 1.0679 -2.1036 -4.1939

Harmonic vibrations (cm^-1): 16, 17, 35, 39, 45, 55, 64, 75, 86, 107, 120, 139, 147, 166, 195, 195, 204, 218, 226, 229, 237, 262, 271, 289, 314, 328, 335, 377, 393, 429, 441, 448, 495, 509, 531, 564, 592, 600, 608, 626, 650, 656, 658, 663, 699, 704, 716, 726, 750, 765, 781, 800, 808, 838, 867, 888, 895, 896, 916, 919, 927, 953, 960, 961, 968, 982, 990, 1020, 1031, 1033, 1054, 1060, 1065, 1074, 1109, 1132, 1147, 1156, 1164, 1179, 1200, 1201, 1223, 1228, 1241, 1268, 1268, 1279, 1288, 1306, 1314, 1320, 1323, 1327, 1332, 1343, 1348, 1358, 1374, 1376, 1397, 1425, 1443, 1451, 1456, 1466, 1468, 1476, 1482, 1486, 1487, 1490, 1491, 1495, 1499, 1511, 1588, 1630, 1713, 2157, 3021, 3023, 3025, 3029, 3043, 3044, 3045, 3047, 3057, 3058, 3069, 3077, 3080, 3096, 3100, 3101, 3107, 3108, 3109, 3109, 3117, 3121, 3126, 3129, 3159, 3204, 3457
Zero-point energy: 1123.1 kJ/mol
Entropy at 298.15 K (vibrations below 60 cm^-1 counted as 60): 716.8 J/(mol K)
Rotational constants (GHz): 0.430, 0.084, 0.077